Computed conformers (isolated molecules, atoms numbered as in the SMILES, hydrogens last, from a machine-learned potential, ±0.004 eV):

**Cl[C@]1(/N=C\c2ccccc2CNc2cnccn2)CCCOC1**

| conformer | shape | ΔE (eV) |
| --- | --- | --- |
| 1 | Cl1-C2-N3-C4 -26°; N3-C4-C5-C6 -68°; C9-C10-C11-N12 106°; C10-C11-N12-C13 155°; C11-N12-C13-C14 -167°; Cl1 on C2 axial; N3 on C2 equatorial | 0.000 |
| 2 | Cl1-C2-N3-C4 -35°; N3-C4-C5-C6 -77°; C9-C10-C11-N12 -55°; C10-C11-N12-C13 -64°; C11-N12-C13-C14 167°; Cl1 on C2 axial; N3 on C2 equatorial | 0.085 |
| 3 | Cl1-C2-N3-C4 -33°; N3-C4-C5-C6 -78°; C9-C10-C11-N12 -18°; C10-C11-N12-C13 -80°; C11-N12-C13-C14 17°; Cl1 on C2 axial; N3 on C2 equatorial | 0.097 |
| 4 | Cl1-C2-N3-C4 -32°; N3-C4-C5-C6 -79°; C9-C10-C11-N12 -111°; C10-C11-N12-C13 -168°; C11-N12-C13-C14 -167°; Cl1 on C2 axial; N3 on C2 equatorial | 0.106 |
| 5 | Cl1-C2-N3-C4 -29°; N3-C4-C5-C6 -76°; C9-C10-C11-N12 -15°; C10-C11-N12-C13 -72°; C11-N12-C13-C14 170°; Cl1 on C2 equatorial; N3 on C2 axial | 0.141 |

**Cl[C@]1(OCc2nccs2)CCO[C@H](/N=C/c2ccccc2)S1**

| conformer | shape | ΔE (eV) |
| --- | --- | --- |
| 1 | Cl1-C2-O3-C4 58°; C2-O3-C4-C5 131°; O3-C4-C5-N6 94°; O12-C13-N14-C15 -3°; N14-C15-C16-C17 -179°; Cl1 on C2 equatorial; O3 on C2 axial; N14 on C13 equatorial | 0.000 |
| 2 | Cl1-C2-O3-C4 66°; C2-O3-C4-C5 -166°; O3-C4-C5-N6 -156°; O12-C13-N14-C15 -3°; N14-C15-C16-C17 -178°; Cl1 on C2 equatorial; O3 on C2 axial; N14 on C13 equatorial | 0.002 |
| 3 | Cl1-C2-O3-C4 64°; C2-O3-C4-C5 150°; O3-C4-C5-N6 -65°; O12-C13-N14-C15 -2°; N14-C15-C16-C17 0°; Cl1 on C2 equatorial; O3 on C2 axial; N14 on C13 equatorial | 0.004 |
| 4 | Cl1-C2-O3-C4 63°; C2-O3-C4-C5 144°; O3-C4-C5-N6 -78°; O12-C13-N14-C15 149°; N14-C15-C16-C17 0°; Cl1 on C2 equatorial; O3 on C2 axial; N14 on C13 equatorial | 0.054 |
| 5 | Cl1-C2-O3-C4 -65°; C2-O3-C4-C5 -99°; O3-C4-C5-N6 113°; O12-C13-N14-C15 -4°; N14-C15-C16-C17 -179°; Cl1 on C2 equatorial; O3 on C2 axial; N14 on C13 equatorial | 0.117 |

**Cl[C@]1(OCc2nccs2)CCO[C@@H](/N=C/c2ccccc2)S1**

| conformer | shape | ΔE (eV) |
| --- | --- | --- |
| 1 | Cl1-C2-O3-C4 68°; C2-O3-C4-C5 97°; O3-C4-C5-N6 -152°; O12-C13-N14-C15 0°; N14-C15-C16-C17 177°; Cl1 on C2 axial; O3 on C2 equatorial; N14 on C13 equatorial | 0.000 |
| 2 | Cl1-C2-O3-C4 -67°; C2-O3-C4-C5 162°; O3-C4-C5-N6 156°; O12-C13-N14-C15 1°; N14-C15-C16-C17 179°; Cl1 on C2 axial; O3 on C2 equatorial; N14 on C13 equatorial | 0.059 |
| 3 | Cl1-C2-O3-C4 64°; C2-O3-C4-C5 89°; O3-C4-C5-N6 49°; O12-C13-N14-C15 4°; N14-C15-C16-C17 179°; Cl1 on C2 axial; O3 on C2 equatorial; N14 on C13 equatorial | 0.065 |
| 4 | Cl1-C2-O3-C4 65°; C2-O3-C4-C5 92°; O3-C4-C5-N6 52°; O12-C13-N14-C15 0°; N14-C15-C16-C17 177°; Cl1 on C2 axial; O3 on C2 equatorial; N14 on C13 equatorial | 0.065 |
| 5 | Cl1-C2-O3-C4 60°; C2-O3-C4-C5 161°; O3-C4-C5-N6 157°; O12-C13-N14-C15 -144°; N14-C15-C16-C17 0°; Cl1 on C2 axial; O3 on C2 equatorial; N14 on C13 equatorial | 0.074 |

**Cl[C@]1(OCc2nccs2)CCO[C@@H](/N=C\c2ccccc2)S1**

| conformer | shape | ΔE (eV) |
| --- | --- | --- |
| 1 | Cl1-C2-O3-C4 65°; C2-O3-C4-C5 168°; O3-C4-C5-N6 142°; O12-C13-N14-C15 -137°; N14-C15-C16-C17 -40°; Cl1 on C2 equatorial; O3 on C2 axial; N14 on C13 axial | 0.000 |
| 2 | Cl1-C2-O3-C4 68°; C2-O3-C4-C5 175°; O3-C4-C5-N6 164°; O12-C13-N14-C15 -38°; N14-C15-C16-C17 -33°; Cl1 on C2 equatorial; O3 on C2 axial; N14 on C13 axial | 0.172 |
| 3 | Cl1-C2-O3-C4 -67°; C2-O3-C4-C5 -99°; O3-C4-C5-N6 116°; O12-C13-N14-C15 -169°; N14-C15-C16-C17 56°; Cl1 on C2 equatorial; O3 on C2 axial; N14 on C13 axial | 0.262 |
| 4 | Cl1-C2-O3-C4 68°; C2-O3-C4-C5 -161°; O3-C4-C5-N6 -160°; O12-C13-N14-C15 -140°; N14-C15-C16-C17 -38° | 0.294 |
| 5 | Cl1-C2-O3-C4 -84°; C2-O3-C4-C5 65°; O3-C4-C5-N6 -106°; O12-C13-N14-C15 -102°; N14-C15-C16-C17 43°; Cl1 on C2 equatorial; O3 on C2 axial; N14 on C13 axial | 0.363 |

**Cl[C@]12CCC[C@H]1C[C@H](/N=C/C1CCSCC1)CNC2**

| conformer | shape | ΔE (eV) |
| --- | --- | --- |
| 1 | C7-C8-N9-C10 103°; N9-C10-C11-C12 -4°; C10 on C11 axial | 0.000 |
| 2 | C7-C8-N9-C10 100°; N9-C10-C11-C12 -7°; C10 on C11 axial | 0.000 |
| 3 | C7-C8-N9-C10 120°; N9-C10-C11-C12 -127°; C10 on C11 axial | 0.015 |
| 4 | C7-C8-N9-C10 -134°; N9-C10-C11-C12 10°; C10 on C11 axial | 0.121 |
| 5 | C7-C8-N9-C10 119°; N9-C10-C11-C12 -123° | 0.276 |

**Cl[C@]12CCC[C@H]1C[C@@H](/N=C\C1CCSCC1)CNC2**

| conformer | shape | ΔE (eV) |
| --- | --- | --- |
| 1 | C7-C8-N9-C10 -111°; N9-C10-C11-C12 73°; C10 on C11 axial | 0.000 |
| 2 | C7-C8-N9-C10 -99°; N9-C10-C11-C12 150°; C10 on C11 axial | 0.016 |
| 3 | C7-C8-N9-C10 -91°; N9-C10-C11-C12 -98°; C10 on C11 equatorial | 0.093 |
| 4 | C7-C8-N9-C10 -91°; N9-C10-C11-C12 141°; C10 on C11 equatorial | 0.099 |
| 5 | C7-C8-N9-C10 -119°; N9-C10-C11-C12 66°; C10 on C11 equatorial | 0.195 |